Heats of reaction (calculated, gas phase, 298.15 K, from a machine-learned potential, ±0.03 eV)

reaction,type,ΔH (eV)
C#CC1CCCC(SC)C1 + ClCl ⇌ C#CC1CCCC(SCCl)C1 + Cl,chlorination of a saturated carbon,-1.202
C#CC1CCCC(SC)C1 + ClCl ⇌ C#CC1(Cl)CCCC(SC)C1 + Cl,chlorination of a saturated carbon,-1.278